Computed effects of one substituent (gas phase, 298.15 K, from a machine-learned potential, ±0.02 eV)

Bond dissociation enthalpy:

substituent	molecule	product	bond dissociation enthalpy (eV)
cyclopropyl	C#Cc1ccc(C2CC2)cn1	C#Cc1ccc(C2CC2)[c]n1 + [H]	4.601
acetyl	C#Cc1ccc(C(C)=O)cn1	C#Cc1ccc(C(C)=O)[c]n1 + [H]	4.607
amino	C#Cc1ccc(N)cn1	C#Cc1ccc(N)[c]n1 + [H]	4.610
ethyl	C#Cc1ccc(CC)cn1	C#Cc1ccc(CC)[c]n1 + [H]	4.631
benzyl	C#Cc1ccc(Cc2ccccc2)cn1	C#Cc1ccc(Cc2ccccc2)[c]n1 + [H]	4.631
trifluoromethyl	C#Cc1ccc(C(F)(F)F)cn1	C#Cc1ccc(C(F)(F)F)[c]n1 + [H]	4.686
fluoro	C#Cc1ccc(F)cn1	C#Cc1ccc(F)[c]n1 + [H]	4.692
methoxycarbonyl	C#Cc1ccc(C(=O)OC)cn1	C#Cc1ccc(C(=O)OC)[c]n1 + [H]	4.692
bromo	C#Cc1ccc(Br)cn1	C#Cc1ccc(Br)[c]n1 + [H]	4.706
chloro	C#Cc1ccc(Cl)cn1	C#Cc1ccc(Cl)[c]n1 + [H]	4.708
cyano	C#Cc1ccc(C#N)cn1	C#Cc1ccc(C#N)[c]n1 + [H]	4.713
nitro	C#Cc1ccc([N+](=O)[O-])cn1	C#Cc1ccc([N+](=O)[O-])[c]n1 + [H]	4.744

substituent	molecule	product	bond dissociation enthalpy (eV)
amino	NC(Cc1ccccc1)NC(=O)c1ccccc1	N[C](Cc1ccccc1)NC(=O)c1ccccc1 + [H]	3.931
mercapto	O=C(NC(S)Cc1ccccc1)c1ccccc1	O=C(N[C](S)Cc1ccccc1)c1ccccc1 + [H]	3.938
hydroxy	O=C(NC(O)Cc1ccccc1)c1ccccc1	O=C(N[C](O)Cc1ccccc1)c1ccccc1 + [H]	3.991
H	O=C(NCCc1ccccc1)c1ccccc1	O=C(N[CH]Cc1ccccc1)c1ccccc1 + [H]	4.031
methyl	CC(Cc1ccccc1)NC(=O)c1ccccc1	C[C](Cc1ccccc1)NC(=O)c1ccccc1 + [H]	4.084
chloro	O=C(NC(Cl)Cc1ccccc1)c1ccccc1	O=C(N[C](Cl)Cc1ccccc1)c1ccccc1 + [H]	4.137
bromo	O=C(NC(Br)Cc1ccccc1)c1ccccc1	O=C(N[C](Br)Cc1ccccc1)c1ccccc1 + [H]	4.185
fluoro	O=C(NC(F)Cc1ccccc1)c1ccccc1	O=C(N[C](F)Cc1ccccc1)c1ccccc1 + [H]	4.280

Deprotonation enthalpy:

substituent	molecule	product	deprotonation enthalpy (eV)
nitro	O=[N+]([O-])CC(O)CCO	O=[N+]([O-])[CH-]C(O)CCO	14.793
formyl	O=CCC(O)CCO	O=C[CH-]C(O)CCO	15.046
acetyl	CC(=O)CC(O)CCO	CC(=O)[CH-]C(O)CCO	15.206
carboxy	O=C(O)CC(O)CCO	O=C(O)[CH-]C(O)CCO	15.330
methylsulfonyl	CS(=O)(=O)CC(O)CCO	CS(=O)(=O)[CH-]C(O)CCO	15.517
methoxycarbonyl	COC(=O)CC(O)CCO	COC(=O)[CH-]C(O)CCO	15.523
cyano	N#CCC(O)CCO	N#C[CH-]C(O)CCO	15.541
carbamoyl	NC(=O)CC(O)CCO	NC(=O)[CH-]C(O)CCO	15.641